Tautomers, computed (gas phase, 298.15 K, machine-learned potential, ±0.4 kcal/mol):

tautomer A: tautomer B; ΔH (A to B) (kcal/mol); ΔG (A to B) (kcal/mol); B at equilibrium (%)
CC1=CCC(=O)C=C1: Cc1ccc(O)cc1; -16.9; -16.7; >99
N#CNC(S)=N[N+](=O)[O-]: N#CNC(=S)N[N+](=O)[O-]; -4.6; -4.8; >99
N#CN=C(S)N[N+](=O)[O-]: N#CNC(=S)N[N+](=O)[O-]; -5.1; -5.0; >99
NCN=C(O)C(N)CF: NCNC(=O)C(N)CF; -13.6; -13.8; >99
NCNC(O)C(N)=CF: NCNC(=O)C(N)CF; -28.0; -27.7; >99
NCNC(O)=C(N)CF: NCNC(=O)C(N)CF; -24.7; -24.8; >99
N=C(CF)C(O)NCN: NCNC(=O)C(N)CF; -22.0; -22.1; >99
CC(O)=NC=C=CCl: CC(=O)NC=C=CCl; -9.9; -10.2; >99
C=C(O)NC=C=CCl: CC(=O)NC=C=CCl; -21.9; -21.8; >99
OC(O)=C1C=CC1: O=C(O)C1C=CC1; -25.3; -24.6; >99
CCc1cc[nH]c(=N)n1: CCc1ccnc(N)n1; -16.8; -16.7; >99
CC=C1C=CN=C(N)N1: CCc1ccnc(N)n1; -20.1; -19.8; >99
CC=C1C=CNC(N)=N1: CCc1ccnc(N)n1; -21.4; -21.2; >99
OC(O)=CCBr: O=C(O)CCBr; -23.8; -23.7; >99
COP(=O)(CC=O)OC: COP(=O)(C=CO)OC; -1.3; -0.1; 54
C#CC(Cl)CC=CO: C#CC(Cl)CCC=O; -9.1; -8.8; >99
NC(S)=NOC(F)(F)F: NC(=S)NOC(F)(F)F; -2.2; -1.7; 95
N=C(S)NOC(F)(F)F: NC(=S)NOC(F)(F)F; -13.3; -13.3; >99
C=C(C)C=C(O)C=[N+]=[N-]: C=C(C)CC(=O)C=[N+]=[N-]; -11.4; -11.2; >99
CC(C)=CC(=O)C=[N+]=[N-]: C=C(C)CC(=O)C=[N+]=[N-]; 1.0; 1.7; 6
C=C(O)NC#CC: CC#CNC(C)=O; -23.2; -22.9; >99
CC#CN=C(C)O: CC#CNC(C)=O; -6.2; -6.7; >99